Calculated geometry of O=C1CC[C@@H](Cc2ccccc2)C[C@H]1O, C13H16O2 (gas phase, Å, at the energy minimum)

Rotational constants (GHz): 1.624, 0.268, 0.253

31
O=C1CC[C@@H](Cc2ccccc2)C[C@H]1O
O -3.146 2.968 -1.140
C -2.470 2.208 -0.479
C -2.399 0.724 -0.709
C -0.942 0.282 -0.886
C -0.064 0.760 0.268
C 1.391 0.313 0.096
C 1.555 -1.182 0.121
C 1.430 -1.878 1.325
C 1.540 -3.262 1.364
C 1.778 -3.976 0.193
C 1.908 -3.295 -1.011
C 1.796 -1.907 -1.044
C -0.149 2.279 0.391
C -1.584 2.745 0.628
O -1.667 4.141 0.697
H -2.818 0.228 0.171
H -3.015 0.471 -1.570
H -0.898 -0.803 -0.978
H -0.550 0.699 -1.819
H -0.445 0.314 1.195
H 1.774 0.712 -0.847
H 1.988 0.758 0.895
H 1.252 -1.327 2.241
H 1.444 -3.783 2.306
H 1.867 -5.053 0.221
H 2.098 -3.841 -1.924
H 1.900 -1.382 -1.985
H 0.475 2.642 1.208
H 0.216 2.746 -0.528
H -1.942 2.302 1.567
H -2.323 4.395 0.033